Electron affinities of radicals, computed (isolated molecules, 298.15 K, machine-learned potential, ±0.5 kcal/mol)

radical: anion, electron affinity (kcal/mol)
CC(CCC[O])ON=O: CC(CCC[O-])ON=O, 51.9
CN(C)[C]1CC(O)CCC1=O: CN(C)[C-]1CC(O)CCC1=O, 32.8
CN(C)C1CC([O])CCC1=O: CN(C)C1CC([O-])CCC1=O, 55.9
CN(C)C1CC(O)C[CH]C1=O: CN(C)C1CC(O)C[CH-]C1=O, 44.9
[CH2]C(=O)C=Cc1ccc(F)cc1: [CH2-]C(=O)C=Cc1ccc(F)cc1, 51.4